**Bond dissociation enthalpy by substituent, computed (gas phase, 298.15 K, machine-learned potential, ±3 kJ/mol)**

substituent	molecule	product	bond dissociation enthalpy (kJ/mol)
tert-butyl	CSCNS(=O)(=O)c1cccc(C(C)(C)C)c1	CSC[NH] + CC(C)(C)c1cccc([S](=O)=O)c1	309.6
hydroxy	CSCNS(=O)(=O)c1cccc(O)c1	CSC[NH] + O=[S](=O)c1cccc(O)c1	309.9
vinyl	C=Cc1cccc(S(=O)(=O)NCSC)c1	C=Cc1cccc([S](=O)=O)c1 + CSC[NH]	309.9
fluoro	CSCNS(=O)(=O)c1cccc(F)c1	CSC[NH] + O=[S](=O)c1cccc(F)c1	310.9
formyl	CSCNS(=O)(=O)c1cccc(C=O)c1	CSC[NH] + O=Cc1cccc([S](=O)=O)c1	311.0
bromo	CSCNS(=O)(=O)c1cccc(Br)c1	CSC[NH] + O=[S](=O)c1cccc(Br)c1	311.4
nitro	CSCNS(=O)(=O)c1cccc([N+](=O)[O-])c1	CSC[NH] + O=[N+]([O-])c1cccc([S](=O)=O)c1	313.3
methylsulfonyl	CSCNS(=O)(=O)c1cccc(S(C)(=O)=O)c1	CSC[NH] + CS(=O)(=O)c1cccc([S](=O)=O)c1	314.1